Calculated bond lengths and angles (isolated molecules, atoms numbered as in the SMILES, hydrogens last)

C[C@](CCO)([C@@H](O[C@H]1CN1)C(N)=O)N1CCCCSC1

bond,length (Å)
C1-C2,1.536
C2-C3,1.540
C3-C4,1.540
C4-O5,1.410
C2-C6,1.554
C6-O7,1.410
O7-C8,1.393
C8-C9,1.472
C9-N10,1.482
C6-C11,1.536
C11-N12,1.343
C11=O13,1.223
C2-N14,1.484
N14-C15,1.470
C15-C16,1.525
C16-C17,1.525
C17-C18,1.524
C18-S19,1.809
S19-C20,1.851
N10-C8,1.447
C20-N14,1.441

angle,value (degrees)
C1-C2-C3,107.4
C1-C2-C6,107.4
C1-C2-N14,111.5
C3-C2-C6,110.5
C3-C2-N14,110.9
C6-C2-N14,109.1
C2-C3-C4,118.4
C3-C4-O5,113.0
C2-C6-O7,106.0
C2-C6-C11,116.0
O7-C6-C11,109.4
C6-O7-C8,116.3
O7-C8-C9,120.6
O7-C8-N10,117.5

C[C@](CCO)(c1nc(C(F)(F)F)n(C=O)c1N)[N+](=O)[O-]

bond,length (Å)
C1-C2,1.523
C2-C3,1.540
C3-C4,1.524
C4-O5,1.420
C2-C6,1.496
C6:N7,1.388
N7:C8,1.288
C8-C9,1.495
C9-F10,1.344
C9-F11,1.316
C9-F12,1.343
C8:N13,1.391
N13-C14,1.396
C14=O15,1.203
N13:C16,1.402
C16-N17,1.370
C2-N18,1.544
N18=O19,1.226
N18-O20,1.215
C16:C6,1.375

angle,value (degrees)
C1-C2-C3,109.7
C1-C2-C6,109.5
C1-C2-N18,108.0
C3-C2-C6,115.9
C3-C2-N18,106.0
C6-C2-N18,107.4
C2-C3-C4,117.6
C3-C4-O5,114.0
C2-C6-N7,117.0
C2-C6-C16,132.7
N7-C6-C16,110.1
C6-N7-C8,106.7
N7-C8-C9,124.7
N7-C8-N13,112.0

C[C@H](CCO)[C@](CBr)(NN)Oc1nsnc1NC(N)=O

bond,length (Å)
C1-C2,1.530
C2-C3,1.537
C3-C4,1.522
C4-O5,1.419
C2-C6,1.553
C6-C7,1.526
C7-Br8,1.946
C6-N9,1.434
N9-N10,1.427
C6-O11,1.467
O11-C12,1.336
C12:N13,1.302
N13:S14,1.645
S14:N15,1.649
N15:C16,1.309
C16-N17,1.368
N17-C18,1.400
C18-N19,1.349
C18=O20,1.214
C16:C12,1.444

angle,value (degrees)
C1-C2-C3,108.5
C1-C2-C6,113.6
C3-C2-C6,114.2
C2-C3-C4,118.3
C3-C4-O5,114.4
C2-C6-C7,109.7
C2-C6-N9,113.5
C2-C6-O11,111.0
C7-C6-N9,108.1
C7-C6-O11,109.4
N9-C6-O11,105.0
C6-C7-Br8,112.6
C6-N9-N10,112.6
C6-O11-C12,121.3

C[C@H](CCO)[C@@](CBr)(NN)Oc1nsnc1NC(N)=O

bond,length (Å)
C1-C2,1.527
C2-C3,1.533
C3-C4,1.520
C4-O5,1.423
C2-C6,1.542
C6-C7,1.533
C7-Br8,1.939
C6-N9,1.411
N9-N10,1.419
C6-O11,1.506
O11-C12,1.326
C12:N13,1.313
N13:S14,1.640
S14:N15,1.636
N15:C16,1.308
C16-N17,1.395
N17-C18,1.391
C18-N19,1.371
C18=O20,1.212
C16:C12,1.440

angle,value (degrees)
C1-C2-C3,109.1
C1-C2-C6,111.9
C3-C2-C6,114.3
C2-C3-C4,116.3
C3-C4-O5,110.9
C2-C6-C7,115.7
C2-C6-N9,110.5
C2-C6-O11,108.6
C7-C6-N9,112.5
C7-C6-O11,96.9
N9-C6-O11,111.8
C6-C7-Br8,115.3
C6-N9-N10,117.5
C6-O11-C12,119.6

C[C@H](CCO)[C@]1(F)OC[C@@]2(C(N)=O)CCS[C@H]21

bond,length (Å)
C1-C2,1.529
C2-C3,1.537
C3-C4,1.520
C4-O5,1.423
C2-C6,1.527
C6-F7,1.387
C6-O8,1.398
O8-C9,1.440
C9-C10,1.543
C10-C11,1.536
C11-N12,1.354
C11=O13,1.218
C10-C14,1.528
C14-C15,1.518
C15-S16,1.823
S16-C17,1.811
C17-C6,1.533
C17-C10,1.547

angle,value (degrees)
C1-C2-C3,108.4
C1-C2-C6,110.0
C3-C2-C6,115.7
C2-C3-C4,118.7
C3-C4-O5,114.3
C2-C6-F7,108.1
C2-C6-O8,110.5
C2-C6-C17,118.3
F7-C6-O8,106.2
F7-C6-C17,109.1
O8-C6-C17,104.0
C6-O8-C9,108.0
O8-C9-C10,106.7
C9-C10-C11,111.3

C[C@H](CCO)[C@]1(Oc2cocn2)CCCO1

bond,length (Å)
C1-C2,1.527
C2-C3,1.534
C3-C4,1.526
C4-O5,1.416
C2-C6,1.528
C6-O7,1.452
O7-C8,1.348
C8:C9,1.356
C9:O10,1.377
O10:C11,1.341
C11:N12,1.291
C6-C13,1.518
C13-C14,1.527
C14-C15,1.530
C15-O16,1.440
O16-C6,1.396
N12:C8,1.381

angle,value (degrees)
C1-C2-C3,109.3
C1-C2-C6,111.0
C3-C2-C6,113.8
C2-C3-C4,118.6
C3-C4-O5,114.3
C2-C6-O7,110.0
C2-C6-C13,117.6
C2-C6-O16,109.9
O7-C6-C13,104.4
O7-C6-O16,109.3
C13-C6-O16,105.3
C6-O7-C8,118.2
O7-C8-C9,133.2
O7-C8-N12,116.9